## Enthalpies of isomers (calculated, isolated molecules, 298.15 K)

### C9H14N2O2 (±2 kJ/mol)

isomer	ΔH relative to the lowest isomer listed (kJ/mol)
C=C[C@H](CC(C)=O)N/C=C\C(N)=O	0
CO/C(CCC(C)=O)=N/CCC#N	30
COC(=O)C[C@](N)(C#N)C1CCC1	40
CN(C)CC(=N)OCc1ccco1	115
C=C[C@H](N/C=C\NC(C)=O)[C@H]1CO1	168

### C9H13O2P (±0.9 kJ/mol)

isomer	ΔH relative to the lowest isomer listed (kJ/mol)
CP(C)CO/C=C/c1ccco1	0
CP(C)CO/C=C\c1ccco1	1

### C4H6F2N4 (±1.9 kJ/mol)

isomer	ΔH relative to the lowest isomer listed (kJ/mol)
Cc1nnc(N)n1C(F)F	0
NN(c1cnc[nH]1)C(F)F	74
CCc1nnn(C(F)F)n1	98
CNc1nn[nH]c1C(F)F	102